Conformers of O=[N+]([O-])c1cccc([C@H](O)[C@]23C[C@@H](B(O)O)[C@@]2(Br)C3)c1, computed (isolated molecules, atoms numbered as in the SMILES, hydrogens last, machine-learned potential, ±0.4 kJ/mol):

conformer,shape,ΔE (kJ/mol)
1,O1-N2-C4-C5 0°; C7-C8-C9-O10 17°; C8-C9-O10-H25 -170°; C8-C9-C11-C12 42°; C12-C13-B14-O15 154°,0.0
2,O1-N2-C4-C5 2°; C7-C8-C9-O10 26°; C8-C9-O10-H25 61°; C8-C9-C11-C12 41°; C12-C13-B14-O15 -34°,2.7
3,O1-N2-C4-C5 0°; C7-C8-C9-O10 -161°; C8-C9-O10-H25 61°; C8-C9-C11-C12 39°; C12-C13-B14-O15 -69°,8.9
4,O1-N2-C4-C5 -178°; C7-C8-C9-O10 14°; C8-C9-O10-H25 -169°; C8-C9-C11-C12 40°; C12-C13-B14-O15 25°,15.9
5,O1-N2-C4-C5 179°; C7-C8-C9-O10 -160°; C8-C9-O10-H25 61°; C8-C9-C11-C12 39°; C12-C13-B14-O15 20°,18.0